# Computed bonds broken and formed (isolated molecules, 298.15 K, bond dissociation enthalpies in kJ/mol, ±2 kJ/mol)

CC=CN(C)C + C → CN(C)C + C=CC: ΔH 38.7 kJ/mol
  broken: N-C in CC=CN(C)C 395.8, C-H in C 438.0
  formed: N-C in CN(C)C 329.9, C-H in C=CC 465.2

CC=COS(C)(=O)=O + OO → CS(=O)(=O)OC=CO + CO: ΔH -205.4 kJ/mol
  broken: C-C in CC=COS(C)(=O)=O 442.1, O-O in OO 209.5
  formed: C-O in CS(=O)(=O)OC=CO 472.9, C-O in CO 384.1